Isomers (computed, gas phase, 298.15 K, ±0.011 eV):

**C17H25N5**

| isomer | ΔH relative to the lowest isomer listed (eV) |
| --- | --- |
| Cn1nc2nncc(C[C@H]3CC[C@H]4CCCCC[C@@H]4C3)c2n1 | 0.138 |
| Cn1nc2nncc(C[C@H]3CC[C@@H]4CCCCC[C@@H]4C3)c2n1 | 0.132 |
| Cn1nc2nncc(C[C@H]3CC[C@@H]4CCCCC[C@H]4C3)c2n1 | 0.088 |
| Cn1nc2nncc(C[C@H]3CC[C@H]4CCCCC[C@H]4C3)c2n1 | 0.000 |

**C16H29NO2**

| isomer | ΔH relative to the lowest isomer listed (eV) |
| --- | --- |
| CN[C@H]1[C@@H]([C@H](C(=O)C2CC2)C(C)(C)C)CC[C@H]1OC | 0.249 |
| CN[C@H]1[C@H]([C@@H](C(=O)C2CC2)C(C)(C)C)CC[C@H]1OC | 0.182 |
| CN[C@H]1[C@H]([C@H](C(=O)C2CC2)C(C)(C)C)CC[C@@H]1OC | 0.100 |
| CN[C@H]1[C@H]([C@@H](C(=O)C2CC2)C(C)(C)C)CC[C@@H]1OC | 0.000 |

**C12H12N2O2**

| isomer | ΔH relative to the lowest isomer listed (eV) |
| --- | --- |
| C=C[C@H]1C(=O)NC(=O)[C@H]1c1ccc(N)cc1 | 0.067 |
| C=C[C@H]1C(=O)NC(=O)[C@@H]1c1ccc(N)cc1 | 0.000 |

**C7H10O4S**

| isomer | ΔH relative to the lowest isomer listed (eV) |
| --- | --- |
| CC(=O)CC(=O)/C=C\S(C)(=O)=O | 0.086 |
| CC(=O)CC(=O)/C=C/S(C)(=O)=O | 0.000 |

**C13H14N2O2**

| isomer | ΔH relative to the lowest isomer listed (eV) |
| --- | --- |
| CC(C)CC(=O)O/N=C\c1ccc(C#N)cc1 | 0.123 |
| CC(C)CC(=O)O/N=C/c1ccc(C#N)cc1 | 0.000 |

**C8H7N3O2**

| isomer | ΔH relative to the lowest isomer listed (eV) |
| --- | --- |
| N#CNc1ccc(O)cc1/C=N\O | 0.204 |
| N#CNc1ccc(O)cc1/C=N/O | 0.000 |

**C10H13NOS**

| isomer | ΔH relative to the lowest isomer listed (eV) |
| --- | --- |
| CSC/C(=N/O)c1ccc(C)cc1 | 0.073 |
| CSC/C(=N\O)c1ccc(C)cc1 | 0.000 |

**C11H12O4**

| isomer | ΔH relative to the lowest isomer listed (eV) |
| --- | --- |
| COC(=O)[C@H]1CC[C@@H](c2ccco2)C1=O | 0.024 |
| COC(=O)[C@H]1CC[C@H](c2ccco2)C1=O | 0.000 |